Computed conformers (gas phase, atoms numbered as in the SMILES, hydrogens last, machine-learned potential, ±0.004 eV)

**Cc1ccc(C/C(O)=C/CO)cc1**

{"conformer": "1", "shape": "C4-C5-C6-C7 -92°; C5-C6-C7-O8 -178°; C6-C7-O8-H21 -168°; C7-C9-C10-O11 -41°; C9-C10-O11-H25 -61°; hydrogen bond O8-H···O11 1.90 Å", "delta_e_ev": 0.000}
{"conformer": "2", "shape": "C4-C5-C6-C7 89°; C5-C6-C7-O8 177°; C6-C7-O8-H21 168°; C7-C9-C10-O11 40°; C9-C10-O11-H25 61°; hydrogen bond O8-H···O11 1.90 Å", "delta_e_ev": 0.002}
{"conformer": "3", "shape": "C4-C5-C6-C7 -95°; C5-C6-C7-O8 -67°; C6-C7-O8-H21 -171°; C7-C9-C10-O11 -40°; C9-C10-O11-H25 -60°; hydrogen bond O8-H···O11 1.91 Å", "delta_e_ev": 0.037}
{"conformer": "4", "shape": "C4-C5-C6-C7 -89°; C5-C6-C7-O8 -180°; C6-C7-O8-H21 -180°; C7-C9-C10-O11 -1°; C9-C10-O11-H25 179°; hydrogen bond O8-H···O11 1.81 Å", "delta_e_ev": 0.047}
{"conformer": "5", "shape": "C4-C5-C6-C7 -69°; C5-C6-C7-O8 116°; C6-C7-O8-H21 171°; C7-C9-C10-O11 40°; C9-C10-O11-H25 60°; hydrogen bond O8-H···O11 1.91 Å", "delta_e_ev": 0.108}

**Cc1ccc(C/C(O)=C\CO)cc1**

{"conformer": "1", "shape": "C4-C5-C6-C7 -104°; C5-C6-C7-O8 -90°; C6-C7-O8-H21 175°; C7-C9-C10-O11 -98°; C9-C10-O11-H25 53°", "delta_e_ev": 0.000}
{"conformer": "2", "shape": "C4-C5-C6-C7 -102°; C5-C6-C7-O8 -88°; C6-C7-O8-H21 174°; C7-C9-C10-O11 -98°; C9-C10-O11-H25 53°", "delta_e_ev": 0.001}
{"conformer": "3", "shape": "C4-C5-C6-C7 -75°; C5-C6-C7-O8 -55°; C6-C7-O8-H21 21°; C7-C9-C10-O11 -75°; C9-C10-O11-H25 -48°", "delta_e_ev": 0.037}
{"conformer": "4", "shape": "C4-C5-C6-C7 -112°; C5-C6-C7-O8 -84°; C6-C7-O8-H21 175°; C7-C9-C10-O11 118°; C9-C10-O11-H25 -49°", "delta_e_ev": 0.041}
{"conformer": "5", "shape": "C4-C5-C6-C7 -64°; C5-C6-C7-O8 -56°; C6-C7-O8-H21 20°; C7-C9-C10-O11 109°; C9-C10-O11-H25 -44°", "delta_e_ev": 0.048}

**Cc1ccc(C/C(O)=C/N(C)C)cc1**

{"conformer": "1", "shape": "C4-C5-C6-C7 88°; C5-C6-C7-O8 -179°; C6-C7-O8-H22 -180°; C7-C9-N10-C11 -120°", "delta_e_ev": 0.000}
{"conformer": "2", "shape": "C4-C5-C6-C7 89°; C5-C6-C7-O8 -67°; C6-C7-O8-H22 179°; C7-C9-N10-C11 115°", "delta_e_ev": 0.022}
{"conformer": "3", "shape": "C4-C5-C6-C7 -80°; C5-C6-C7-O8 -66°; C6-C7-O8-H22 179°; C7-C9-N10-C11 -121°", "delta_e_ev": 0.022}
{"conformer": "4", "shape": "C4-C5-C6-C7 -71°; C5-C6-C7-O8 -66°; C6-C7-O8-H22 179°; C7-C9-N10-C11 -123°", "delta_e_ev": 0.023}
{"conformer": "5", "shape": "C4-C5-C6-C7 -102°; C5-C6-C7-O8 -70°; C6-C7-O8-H22 -180°; C7-C9-N10-C11 112°", "delta_e_ev": 0.024}

**Cc1ccc(C/C(O)=C\N(C)C)cc1**

{"conformer": "1", "shape": "C4-C5-C6-C7 105°; C5-C6-C7-O8 -53°; C6-C7-O8-H22 25°; C7-C9-N10-C11 -132°", "delta_e_ev": 0.000}
{"conformer": "2", "shape": "C4-C5-C6-C7 -104°; C5-C6-C7-O8 54°; C6-C7-O8-H22 -24°; C7-C9-N10-C11 -112°", "delta_e_ev": 0.000}
{"conformer": "3", "shape": "C4-C5-C6-C7 -90°; C5-C6-C7-O8 77°; C6-C7-O8-H22 -175°; C7-C9-N10-C11 -119°", "delta_e_ev": 0.002}
{"conformer": "4", "shape": "C4-C5-C6-C7 -64°; C5-C6-C7-O8 -56°; C6-C7-O8-H22 38°; C7-C9-N10-C11 -139°", "delta_e_ev": 0.155}
{"conformer": "5", "shape": "C4-C5-C6-C7 129°; C5-C6-C7-O8 -64°; C6-C7-O8-H22 41°; C7-C9-N10-C11 0°", "delta_e_ev": 0.170}

**Cc1ccc(C/C(O)=C\S(C)(=O)=O)cc1**

{"conformer": "1", "shape": "C4-C5-C6-C7 -53°; C5-C6-C7-O8 103°; C6-C7-O8-H23 -179°; C7-C9-S10-C11 91°", "delta_e_ev": 0.000}
{"conformer": "2", "shape": "C4-C5-C6-C7 -124°; C5-C6-C7-O8 -101°; C6-C7-O8-H23 179°; C7-C9-S10-C11 -92°", "delta_e_ev": 0.000}
{"conformer": "3", "shape": "C4-C5-C6-C7 -119°; C5-C6-C7-O8 -96°; C6-C7-O8-H23 178°; C7-C9-S10-C11 -93°", "delta_e_ev": 0.003}
{"conformer": "4", "shape": "C4-C5-C6-C7 101°; C5-C6-C7-O8 -56°; C6-C7-O8-H23 17°; C7-C9-S10-C11 87°", "delta_e_ev": 0.010}
{"conformer": "5", "shape": "C4-C5-C6-C7 -83°; C5-C6-C7-O8 -69°; C6-C7-O8-H23 176°; C7-C9-S10-C11 90°", "delta_e_ev": 0.036}

**Cc1ccc(C/C(O)=C/[S@](C)=O)cc1**

{"conformer": "1", "shape": "C4-C5-C6-C7 88°; C5-C6-C7-O8 -177°; C6-C7-O8-H22 -171°; C7-C9-S10-C11 97°; hydrogen bond O8-H···O12 1.68 Å", "delta_e_ev": 0.000}
{"conformer": "2", "shape": "C4-C5-C6-C7 89°; C5-C6-C7-O8 -178°; C6-C7-O8-H22 -171°; C7-C9-S10-C11 97°; hydrogen bond O8-H···O12 1.68 Å", "delta_e_ev": 0.001}
{"conformer": "3", "shape": "C4-C5-C6-C7 -83°; C5-C6-C7-O8 -179°; C6-C7-O8-H22 -170°; C7-C9-S10-C11 95°; hydrogen bond O8-H···O12 1.68 Å", "delta_e_ev": 0.003}
{"conformer": "4", "shape": "C4-C5-C6-C7 87°; C5-C6-C7-O8 -70°; C6-C7-O8-H22 -172°; C7-C9-S10-C11 92°; hydrogen bond O8-H···O12 1.69 Å", "delta_e_ev": 0.044}
{"conformer": "5", "shape": "C4-C5-C6-C7 -73°; C5-C6-C7-O8 73°; C6-C7-O8-H22 -169°; C7-C9-S10-C11 96°; hydrogen bond O8-H···O12 1.68 Å", "delta_e_ev": 0.054}